Effects of one substituent, computed (gas phase, 298.15 K, ±0.02 eV)

**Bond dissociation enthalpy**

{"substituent": "aminomethyl", "molecule": "N#Cc1ccc2c(CN)c[nH]c2c1", "product": "N#Cc1[c]cc2c(CN)c[nH]c2c1 + [H]", "bond_dissociation_enthalpy_ev": 4.972}
{"substituent": "carbamoyl", "molecule": "N#Cc1ccc2c(C(N)=O)c[nH]c2c1", "product": "N#Cc1[c]cc2c(C(N)=O)c[nH]c2c1 + [H]", "bond_dissociation_enthalpy_ev": 4.974}
{"substituent": "tert-butyl", "molecule": "CC(C)(C)c1c[nH]c2cc(C#N)ccc12", "product": "CC(C)(C)c1c[nH]c2cc(C#N)[c]cc12 + [H]", "bond_dissociation_enthalpy_ev": 4.974}
{"substituent": "cyclopropyl", "molecule": "N#Cc1ccc2c(C3CC3)c[nH]c2c1", "product": "N#Cc1[c]cc2c(C3CC3)c[nH]c2c1 + [H]", "bond_dissociation_enthalpy_ev": 4.975}
{"substituent": "vinyl", "molecule": "C=Cc1c[nH]c2cc(C#N)ccc12", "product": "C=Cc1c[nH]c2cc(C#N)[c]cc12 + [H]", "bond_dissociation_enthalpy_ev": 4.977}
{"substituent": "H", "molecule": "N#Cc1ccc2cc[nH]c2c1", "product": "N#Cc1[c]cc2cc[nH]c2c1 + [H]", "bond_dissociation_enthalpy_ev": 4.978}
{"substituent": "benzyl", "molecule": "N#Cc1ccc2c(Cc3ccccc3)c[nH]c2c1", "product": "N#Cc1[c]cc2c(Cc3ccccc3)c[nH]c2c1 + [H]", "bond_dissociation_enthalpy_ev": 4.978}
{"substituent": "dimethylamino", "molecule": "CN(C)c1c[nH]c2cc(C#N)ccc12", "product": "CN(C)c1c[nH]c2cc(C#N)[c]cc12 + [H]", "bond_dissociation_enthalpy_ev": 4.978}
{"substituent": "formyl", "molecule": "N#Cc1ccc2c(C=O)c[nH]c2c1", "product": "N#Cc1[c]cc2c(C=O)c[nH]c2c1 + [H]", "bond_dissociation_enthalpy_ev": 4.980}
{"substituent": "amino", "molecule": "N#Cc1ccc2c(N)c[nH]c2c1", "product": "N#Cc1[c]cc2c(N)c[nH]c2c1 + [H]", "bond_dissociation_enthalpy_ev": 4.982}
{"substituent": "methoxy", "molecule": "COc1c[nH]c2cc(C#N)ccc12", "product": "COc1c[nH]c2cc(C#N)[c]cc12 + [H]", "bond_dissociation_enthalpy_ev": 4.986}
{"substituent": "fluoro", "molecule": "N#Cc1ccc2c(F)c[nH]c2c1", "product": "N#Cc1[c]cc2c(F)c[nH]c2c1 + [H]", "bond_dissociation_enthalpy_ev": 4.991}

{"substituent": "hydroxy", "molecule": "Cc1ccc2cccc(O)c2c1", "product": "Cc1[c]cc2cccc(O)c2c1 + [H]", "bond_dissociation_enthalpy_ev": 4.878}
{"substituent": "benzyl", "molecule": "Cc1ccc2cccc(Cc3ccccc3)c2c1", "product": "Cc1[c]cc2cccc(Cc3ccccc3)c2c1 + [H]", "bond_dissociation_enthalpy_ev": 4.880}
{"substituent": "formyl", "molecule": "Cc1ccc2cccc(C=O)c2c1", "product": "Cc1[c]cc2cccc(C=O)c2c1 + [H]", "bond_dissociation_enthalpy_ev": 4.880}
{"substituent": "methyl", "molecule": "Cc1ccc2cccc(C)c2c1", "product": "Cc1[c]cc2cccc(C)c2c1 + [H]", "bond_dissociation_enthalpy_ev": 4.882}
{"substituent": "vinyl", "molecule": "C=Cc1cccc2ccc(C)cc12", "product": "C=Cc1cccc2c[c]c(C)cc12 + [H]", "bond_dissociation_enthalpy_ev": 4.883}
{"substituent": "fluoro", "molecule": "Cc1ccc2cccc(F)c2c1", "product": "Cc1[c]cc2cccc(F)c2c1 + [H]", "bond_dissociation_enthalpy_ev": 4.884}
{"substituent": "methylthio", "molecule": "CSc1cccc2ccc(C)cc12", "product": "CSc1cccc2c[c]c(C)cc12 + [H]", "bond_dissociation_enthalpy_ev": 4.885}
{"substituent": "acetoxy", "molecule": "CC(=O)Oc1cccc2ccc(C)cc12", "product": "CC(=O)Oc1cccc2c[c]c(C)cc12 + [H]", "bond_dissociation_enthalpy_ev": 4.887}
{"substituent": "tert-butyl", "molecule": "Cc1ccc2cccc(C(C)(C)C)c2c1", "product": "Cc1[c]cc2cccc(C(C)(C)C)c2c1 + [H]", "bond_dissociation_enthalpy_ev": 4.887}
{"substituent": "acetamido", "molecule": "CC(=O)Nc1cccc2ccc(C)cc12", "product": "CC(=O)Nc1cccc2c[c]c(C)cc12 + [H]", "bond_dissociation_enthalpy_ev": 4.893}
{"substituent": "cyano", "molecule": "Cc1ccc2cccc(C#N)c2c1", "product": "Cc1[c]cc2cccc(C#N)c2c1 + [H]", "bond_dissociation_enthalpy_ev": 4.893}
{"substituent": "nitro", "molecule": "Cc1ccc2cccc([N+](=O)[O-])c2c1", "product": "Cc1[c]cc2cccc([N+](=O)[O-])c2c1 + [H]", "bond_dissociation_enthalpy_ev": 4.895}

**Deprotonation enthalpy**

{"substituent": "4-nitrophenyl", "molecule": "O=C(CO)Cc1ccc([N+](=O)[O-])cc1", "product": "O=C([CH-]O)Cc1ccc([N+](=O)[O-])cc1", "deprotonation_enthalpy_ev": 15.058}
{"substituent": "trifluoromethoxy", "molecule": "O=C(CO)COC(F)(F)F", "product": "O=C([CH-]O)COC(F)(F)F", "deprotonation_enthalpy_ev": 15.157}
{"substituent": "4-pyridyl", "molecule": "O=C(CO)Cc1ccncc1", "product": "O=C([CH-]O)Cc1ccncc1", "deprotonation_enthalpy_ev": 15.252}
{"substituent": "chloromethyl", "molecule": "O=C(CO)CCCl", "product": "O=C([CH-]O)CCCl", "deprotonation_enthalpy_ev": 15.314}
{"substituent": "fluoromethyl", "molecule": "O=C(CO)CCF", "product": "O=C([CH-]O)CCF", "deprotonation_enthalpy_ev": 15.379}
{"substituent": "ethynyl", "molecule": "C#CCC(=O)CO", "product": "C#CCC(=O)[CH-]O", "deprotonation_enthalpy_ev": 15.468}
{"substituent": "phenyl", "molecule": "O=C(CO)Cc1ccccc1", "product": "O=C([CH-]O)Cc1ccccc1", "deprotonation_enthalpy_ev": 15.472}
{"substituent": "4-methoxyphenyl", "molecule": "COc1ccc(CC(=O)CO)cc1", "product": "COc1ccc(CC(=O)[CH-]O)cc1", "deprotonation_enthalpy_ev": 15.511}
{"substituent": "dimethylamino", "molecule": "CN(C)CC(=O)CO", "product": "CN(C)CC(=O)[CH-]O", "deprotonation_enthalpy_ev": 15.564}
{"substituent": "allyl", "molecule": "C=CCCC(=O)CO", "product": "C=CCCC(=O)[CH-]O", "deprotonation_enthalpy_ev": 15.582}
{"substituent": "isopropyl", "molecule": "CC(C)CC(=O)CO", "product": "CC(C)CC(=O)[CH-]O", "deprotonation_enthalpy_ev": 15.623}
{"substituent": "cyclobutyl", "molecule": "O=C(CO)CC1CCC1", "product": "O=C([CH-]O)CC1CCC1", "deprotonation_enthalpy_ev": 15.628}